Bond strengths, computed (isolated molecules, 298.15 K, ±0.5 kcal/mol):

Fc1ccc(Cc2ccccc2)s1:

bond,radicals formed,bond dissociation enthalpy (kcal/mol)
C-F,fluorine atom ([F]) + [c]1ccc(Cc2ccccc2)s1,123.9
C-C,Fc1cc[c]s1 + benzyl radical ([CH2]c1ccccc1),96.0
C-C,[CH2]c1ccc(F)s1 + phenyl radical ([c]1ccccc1),87.6
C-H,Fc1[c]cc(Cc2ccccc2)s1 + hydrogen atom ([H]),117.5
C-H,Fc1c[c]c(Cc2ccccc2)s1 + hydrogen atom ([H]),115.3
C-H,Fc1ccc([CH]c2ccccc2)s1 + hydrogen atom ([H]),79.0
C-H,Fc1ccc(Cc2[c]cccc2)s1 + hydrogen atom ([H]),112.7
C-H,Fc1ccc(Cc2c[c]ccc2)s1 + hydrogen atom ([H]),112.6
C-H,Fc1ccc(Cc2cc[c]cc2)s1 + hydrogen atom ([H]),113.0

CC(=O)c1cnccc1C1CC1:

bond,radicals formed,bond dissociation enthalpy (kcal/mol)
C-C,methyl radical ([CH3]) + O=[C]c1cnccc1C1CC1,82.5
C-C,acetyl radical (C[C]=O) + [c]1cnccc1C1CC1,94.0
C-C,CC(=O)c1[c]ccnc1 + [CH]1CC1,109.4
C-H,[CH2]C(=O)c1cnccc1C1CC1 + hydrogen atom ([H]),95.8
C-H,CC(=O)c1[c]nccc1C1CC1 + hydrogen atom ([H]),105.7
C-H,CC(=O)c1cn[c]cc1C1CC1 + hydrogen atom ([H]),107.5
C-H,CC(=O)c1cnc[c]c1C1CC1 + hydrogen atom ([H]),112.0
C-H,CC(=O)c1cnccc1[C]1CC1 + hydrogen atom ([H]),97.6
C-H,CC(=O)c1cnccc1C1[CH]C1 + hydrogen atom ([H]),108.0

O=C(O)CC(=O)CC(O)C(F)F:

bond,radicals formed,bond dissociation enthalpy (kcal/mol)
C-O,O=[C]CC(=O)CC(O)C(F)F + hydroxyl radical ([OH]),109.3
C-C,O=[C]O + [CH2]C(=O)CC(O)C(F)F,84.7
C-C,[CH2]C(=O)O + O=[C]CC(O)C(F)F,80.0
C-C,O=[C]CC(=O)O + [CH2]C(O)C(F)F,87.1
C-C,[CH2]C(=O)CC(=O)O + O[CH]C(F)F,84.0
C-O,O=C(O)CC(=O)C[CH]C(F)F + hydroxyl radical ([OH]),97.8
C-C,O=C(O)CC(=O)C[CH]O + F[CH]F,89.8
C-F,O=C(O)CC(=O)CC(O)[CH]F + fluorine atom ([F]),121.8
O-H,[O]C(=O)CC(=O)CC(O)C(F)F + hydrogen atom ([H]),111.4
C-H,O=C(O)[CH]C(=O)CC(O)C(F)F + hydrogen atom ([H]),93.2
C-H,O=C(O)CC(=O)[CH]C(O)C(F)F + hydrogen atom ([H]),95.1
C-H,O=C(O)CC(=O)C[C](O)C(F)F + hydrogen atom ([H]),94.3
O-H,[O]C(CC(=O)CC(=O)O)C(F)F + hydrogen atom ([H]),109.8
C-H,O=C(O)CC(=O)CC(O)[C](F)F + hydrogen atom ([H]),103.3

CC(=O)OCNC(=O)NCC#N:

bond,radicals formed,bond dissociation enthalpy (kcal/mol)
C-C,methyl radical ([CH3]) + N#CCNC(=O)NCO[C]=O,95.4
C-O,acetyl radical (C[C]=O) + N#CCNC(=O)NC[O],101.4
C-O,CC([O])=O + [CH2]NC(=O)NCC#N,87.6
C-N,[CH2]OC(C)=O + N#CCNC([NH])=O,96.5
C-N,CC(=O)OC[NH] + N#CCN[C]=O,99.0
C-N,CC(=O)OCN[C]=O + N#CC[NH],95.9
C-N,CC(=O)OCNC([NH])=O + [CH2]C#N,81.9
C-C,[CH2]NC(=O)NCOC(C)=O + [C]#N,111.1
C-H,[CH2]C(=O)OCNC(=O)NCC#N + hydrogen atom ([H]),98.7
C-H,CC(=O)O[CH]NC(=O)NCC#N + hydrogen atom ([H]),98.9
N-H,CC(=O)OC[N]C(=O)NCC#N + hydrogen atom ([H]),107.3
N-H,CC(=O)OCNC(=O)[N]CC#N + hydrogen atom ([H]),104.8
C-H,CC(=O)OCNC(=O)N[CH]C#N + hydrogen atom ([H]),84.7

[N-]=[N+]=CCCC(=O)O:

bond,radicals formed,bond dissociation enthalpy (kcal/mol)
C-C,[CH]=[N+]=[N-] + [CH2]CC(=O)O,86.4
C-C,[CH2]C=[N+]=[N-] + [CH2]C(=O)O,68.2
C-C,[CH2]CC=[N+]=[N-] + O=[C]O,93.8
C-O,[N-]=[N+]=CCC[C]=O + hydroxyl radical ([OH]),109.9
C-H,[N-]=[N+]=[C]CCC(=O)O + hydrogen atom ([H]),96.4
C-H,[N-]=[N+]=C[CH]CC(=O)O + hydrogen atom ([H]),77.2
C-H,[N-]=[N+]=CC[CH]C(=O)O + hydrogen atom ([H]),94.9
O-H,[N-]=[N+]=CCCC([O])=O + hydrogen atom ([H]),110.4